Calculated conformers (isolated molecules, atoms numbered as in the SMILES, hydrogens last, from a machine-learned potential, ±0.1 kcal/mol)

**C#C[C@@H]1CO[C@@H](Cl)[C@H]2C[C@H](C(=O)Cc3ccccc3)C[C@@H]2C1**

conformer  shape                                                            relative energy (kcal/mol)
1          C9-C10-C11-O12 -77°; C10-C11-C13-C14 -56°; C11-C13-C14-C15 -76°  0.00
2          C9-C10-C11-O12 -38°; C10-C11-C13-C14 59°; C11-C13-C14-C15 73°    0.12
3          C9-C10-C11-O12 -114°; C10-C11-C13-C14 62°; C11-C13-C14-C15 72°   0.16
4          C9-C10-C11-O12 -21°; C10-C11-C13-C14 -68°; C11-C13-C14-C15 110°  0.91
5          C9-C10-C11-O12 -2°; C10-C11-C13-C14 -51°; C11-C13-C14-C15 114°   1.10

**C#C[C@@H]1CO[C@H](Cl)[C@@H]2C[C@@H](C(=O)Cc3ccccc3)C[C@@H]2C1**

conformer  shape                                                            relative energy (kcal/mol)
1          C9-C10-C11-O12 -5°; C10-C11-C13-C14 -98°; C11-C13-C14-C15 125°   0.00
2          C9-C10-C11-O12 80°; C10-C11-C13-C14 63°; C11-C13-C14-C15 76°     1.58
3          C9-C10-C11-O12 20°; C10-C11-C13-C14 -174°; C11-C13-C14-C15 75°   1.66
4          C9-C10-C11-O12 4°; C10-C11-C13-C14 145°; C11-C13-C14-C15 68°     1.93
5          C9-C10-C11-O12 110°; C10-C11-C13-C14 -67°; C11-C13-C14-C15 109°  2.36

**C#C[C@@H]1CO[C@@H](/N=C(/C)c2ncnc(S(=O)(=O)CCl)c2CN)C1**

conformer  shape                                                                                                                                     relative energy (kcal/mol)
1          O5-C6-N7-C8 6°; N7-C8-C10-N11 98°; N13-C14-S15-O16 143°; C14-S15-C18-Cl19 65°; C14-C20-C21-N22 95°                                        0.00
2          O5-C6-N7-C8 13°; N7-C8-C10-N11 92°; N13-C14-S15-O16 48°; C14-S15-C18-Cl19 -59°; C14-C20-C21-N22 84°                                       1.21
3          O5-C6-N7-C8 4°; N7-C8-C10-N11 100°; N13-C14-S15-O16 111°; C14-S15-C18-Cl19 -77°; C14-C20-C21-N22 94°                                      1.28
4          O5-C6-N7-C8 16°; N7-C8-C10-N11 92°; N13-C14-S15-O16 12°; C14-S15-C18-Cl19 57°; C14-C20-C21-N22 -74°; hydrogen bond N22-H···O5 2.12 Å      1.40
5          O5-C6-N7-C8 -113°; N7-C8-C10-N11 -97°; N13-C14-S15-O16 -14°; C14-S15-C18-Cl19 -59°; C14-C20-C21-N22 72°; hydrogen bond N22-H···O5 2.07 Å  1.42

**C#C[C@@H]1CO[C@@H](/N=C(\C)c2ncnc(S(=O)(=O)CCl)c2CN)C1**

conformer  shape                                                                                                      relative energy (kcal/mol)
1          O5-C6-N7-C8 -153°; N7-C8-C10-N11 123°; N13-C14-S15-O16 -94°; C14-S15-C18-Cl19 68°; C14-C20-C21-N22 103°    0.00
2          O5-C6-N7-C8 -56°; N7-C8-C10-N11 126°; N13-C14-S15-O16 120°; C14-S15-C18-Cl19 179°; C14-C20-C21-N22 103°    0.53
3          O5-C6-N7-C8 -147°; N7-C8-C10-N11 124°; N13-C14-S15-O16 -109°; C14-S15-C18-Cl19 179°; C14-C20-C21-N22 105°  0.70
4          O5-C6-N7-C8 -153°; N7-C8-C10-N11 -138°; N13-C14-S15-O16 71°; C14-S15-C18-Cl19 -62°; C14-C20-C21-N22 81°    0.93
5          O5-C6-N7-C8 -60°; N7-C8-C10-N11 -142°; N13-C14-S15-O16 -85°; C14-S15-C18-Cl19 67°; C14-C20-C21-N22 93°     1.22

**C#C[C@@H]1CO[C@H](/N=C(\C)c2ncnc(S(=O)(=O)CCl)c2CN)C1**

conformer  shape                                                                                                                                    relative energy (kcal/mol)
1          O5-C6-N7-C8 164°; N7-C8-C10-N11 124°; N13-C14-S15-O16 132°; C14-S15-C18-Cl19 69°; C14-C20-C21-N22 107°                                   0.00
2          O5-C6-N7-C8 161°; N7-C8-C10-N11 -136°; N13-C14-S15-O16 -7°; C14-S15-C18-Cl19 -60°; C14-C20-C21-N22 86°; hydrogen bond N22-H···N7 2.28 Å  2.54
3          O5-C6-N7-C8 59°; N7-C8-C10-N11 124°; N13-C14-S15-O16 135°; C14-S15-C18-Cl19 68°; C14-C20-C21-N22 101°                                    3.10
4          O5-C6-N7-C8 57°; N7-C8-C10-N11 122°; N13-C14-S15-O16 108°; C14-S15-C18-Cl19 -76°; C14-C20-C21-N22 107°                                   4.02

**C#C[C@@H]1CO[C@@H](OC)[C@]1(CCO)Nc1cccc(OC)c1**

conformer  shape                                                                                                                              relative energy (kcal/mol)
1          O5-C6-O7-C8 -63°; C6-C9-C10-C11 96°; C9-C10-C11-O12 -63°; C10-C11-O12-H34 -5°; C6-C9-N13-C14 78°; hydrogen bond O12-H···O7 1.86 Å  0.00
2          O5-C6-O7-C8 -64°; C6-C9-C10-C11 172°; C9-C10-C11-O12 59°; C10-C11-O12-H34 50°; C6-C9-N13-C14 81°                                   0.05
3          O5-C6-O7-C8 -66°; C6-C9-C10-C11 177°; C9-C10-C11-O12 179°; C10-C11-O12-H34 -65°; C6-C9-N13-C14 76°                                 0.84
4          O5-C6-O7-C8 -69°; C6-C9-C10-C11 -167°; C9-C10-C11-O12 -66°; C10-C11-O12-H34 174°; C6-C9-N13-C14 55°                                0.88
5          O5-C6-O7-C8 -64°; C6-C9-C10-C11 -63°; C9-C10-C11-O12 180°; C10-C11-O12-H34 -63°; C6-C9-N13-C14 -57°                                2.61